## Bond strengths of CC(=O)COc1ccccc1 (computed, isolated molecules, 298.15 K, from a machine-learned potential, ±0.5 kcal/mol)

bond: radicals formed, bond dissociation enthalpy (kcal/mol)
C-C: methyl radical ([CH3]) + O=[C]COc1ccccc1, 86.1
C-C: acetyl radical (C[C]=O) + [CH2]Oc1ccccc1, 80.2
C-O: [CH2]C(C)=O + phenoxy radical ([O]c1ccccc1), 59.8
C-O: CC(=O)C[O] + phenyl radical ([c]1ccccc1), 101.0
C-H: [CH2]C(=O)COc1ccccc1 + hydrogen atom ([H]), 96.0
C-H: CC(=O)[CH]Oc1ccccc1 + hydrogen atom ([H]), 86.4
C-H: CC(=O)COc1[c]cccc1 + hydrogen atom ([H]), 113.2
C-H: CC(=O)COc1c[c]ccc1 + hydrogen atom ([H]), 112.7
C-H: CC(=O)COc1cc[c]cc1 + hydrogen atom ([H]), 113.8